Reaction enthalpies from bond strengths, calculated (isolated molecules, 298.15 K, bond dissociation enthalpies in kcal/mol, machine-learned potential, ±0.5 kcal/mol)

O=C=CCC1CCC1 + F (hydrogen fluoride) -> FC1CCC1 (fluorocyclobutane) + CC=C=O; broken C-C in O=C=CCC1CCC1 79.3, F-H in F (hydrogen fluoride) 136.3; formed C-F in FC1CCC1 (fluorocyclobutane) 116.7, C-H in CC=C=O 90.1; ΔH 215.6 - 206.8 = 8.8 kcal/mol

CCCC(Br)CC + F (hydrogen fluoride) -> CCCC(Br)CF + C (methane); broken C-C in CCCC(Br)CC 88.0, F-H in F (hydrogen fluoride) 136.3; formed C-F in CCCC(Br)CF 110.4, C-H in C (methane) 104.7; ΔH 224.3 - 215.1 = 9.2 kcal/mol

OCCN1C=CNC=C1 + ClCl (chlorine) -> ClCN1C=CNC=C1 + OCCl; broken C-C in OCCN1C=CNC=C1 77.6, Cl-Cl in ClCl (chlorine) 57.8; formed C-Cl in ClCN1C=CNC=C1 78.1, C-Cl in OCCl 83.2; ΔH 135.4 - 161.3 = -25.9 kcal/mol

CC(=O)C1CCN(F)C1 + N (ammonia) -> NC1CCN(F)C1 + CC=O (acetaldehyde); broken C-C in CC(=O)C1CCN(F)C1 81.6, N-H in N (ammonia) 107.2; formed C-N in NC1CCN(F)C1 84.5, C-H in CC=O (acetaldehyde) 89.1; ΔH 188.8 - 173.6 = 15.2 kcal/mol

COC(=O)CC(C)(C)N + O (water) -> COC(=O)CC(C)(N)O + C (methane); broken C-C in COC(=O)CC(C)(C)N 82.0, O-H in O (water) 118.6; formed C-O in COC(=O)CC(C)(N)O 96.3, C-H in C (methane) 104.7; ΔH 200.6 - 201.0 = -0.4 kcal/mol